Effects of one substituent, calculated (gas phase, 298.15 K, ±2 kJ/mol)

**Bond dissociation enthalpy**

substituent: molecule, product, bond dissociation enthalpy (kJ/mol)
- 2-furyl: CN(C)COC(=N)Cc1ccco1, CN(C)COC(=N)[CH]c1ccco1 + [H], 348.6
- dimethylamino: CN(C)COC(=N)CN(C)C, CN(C)[CH]C(=N)OCN(C)C + [H], 367.2
- dimethylphosphino: CN(C)COC(=N)CP(C)C, CN(C)COC(=N)[CH]P(C)C + [H], 388.5
- bromo: CN(C)COC(=N)CBr, CN(C)COC(=N)[CH]Br + [H], 388.7
- nitro: CN(C)COC(=N)C[N+](=O)[O-], CN(C)COC(=N)[CH][N+](=O)[O-] + [H], 393.1
- fluoro: CN(C)COC(=N)CF, CN(C)COC(=N)[CH]F + [H], 393.4
- benzyl: CN(C)COC(=N)CCc1ccccc1, CN(C)COC(=N)[CH]Cc1ccccc1 + [H], 396.1
- H: CC(=N)OCN(C)C, [CH2]C(=N)OCN(C)C + [H], 402.6

substituent: molecule, product, bond dissociation enthalpy (kJ/mol)
- aminomethyl: CC(=O)CNCCN, CC(=O)[CH]NCCN + [H], 313.0
- cyclopropyl: CC(=O)CNCC1CC1, CC(=O)[CH]NCC1CC1 + [H], 315.9
- amino: CC(=O)CNCN, CC(=O)[CH]NCN + [H], 318.6
- methoxycarbonyl: COC(=O)CNCC(C)=O, COC(=O)CN[CH]C(C)=O + [H], 322.8
- formyl: CC(=O)CNCC=O, CC(=O)[CH]NCC=O + [H], 323.1
- hydroxy: CC(=O)CNCO, CC(=O)[CH]NCO + [H], 325.0
- cyano: CC(=O)CNCC#N, CC(=O)[CH]NCC#N + [H], 332.8
- methylsulfonyl: CC(=O)CNCS(C)(=O)=O, CC(=O)[CH]NCS(C)(=O)=O + [H], 336.1

**Condensation of the acid with methylamine with CN**

substituent: molecule, product, reaction enthalpy (kJ/mol)
- dihydroxyboryl: O=C(O)C(Cl)CB(O)O, CNC(=O)C(Cl)CB(O)O + O, -57.5
- trifluoromethyl: O=C(O)C(Cl)CC(F)(F)F, CNC(=O)C(Cl)CC(F)(F)F + O, -45.5
- trimethylsilyl: C[Si](C)(C)CC(Cl)C(=O)O, CNC(=O)C(Cl)C[Si](C)(C)C + O, -44.9
- cyanomethyl: N#CCCC(Cl)C(=O)O, CNC(=O)C(Cl)CCC#N + O, -43.8
- H: CC(Cl)C(=O)O, CNC(=O)C(C)Cl + O, -43.1
- carbamoyl: NC(=O)CC(Cl)C(=O)O, CNC(=O)C(Cl)CC(N)=O + O, -39.1
- formyl: O=CCC(Cl)C(=O)O, CNC(=O)C(Cl)CC=O + O, -37.4
- dimethylamino: CN(C)CC(Cl)C(=O)O, CNC(=O)C(Cl)CN(C)C + O, -34.9